Electron affinities of radicals, computed (isolated molecules, 298.15 K, ±2 kJ/mol)

{"radical": "CCCOC(=O)[C](C)O", "anion": "CCCOC(=O)[C-](C)O", "electron_affinity_kj_per_mol": 104.7}
{"radical": "C#CC1[N]C1C(=C)C", "anion": "C#CC1[N-]C1C(=C)C", "electron_affinity_kj_per_mol": 147.3}
{"radical": "CCCOC(=O)C(C)[O]", "anion": "CCCOC(=O)C(C)[O-]", "electron_affinity_kj_per_mol": 233.3}
{"radical": "[C]#CC1NC1C(=C)C", "anion": "[C-]#CC1NC1C(=C)C", "electron_affinity_kj_per_mol": 307.4}